## Reaction energies (calculated, gas phase, 298.15 K, ±3 kJ/mol)

reaction	reaction enthalpy (kJ/mol)
COc1cc(C=O)ccn1 + chlorine, ClCl → COc1nccc(C=O)c1Cl + hydrogen chloride, Cl	-106.0
COC(=O)CC(=O)N(C)Cc1ccccc1 + water, O → CN(Cc1ccccc1)C(=O)CC(=O)O + methanol, CO	14.2
CC(=O)Nc1cscc1C(N)=O + water, O → CC(=O)Nc1cscc1C(=O)O + ammonia, N	2.6